## Calculated conformers (isolated molecules, atoms numbered as in the SMILES, hydrogens last, ±0.4 kJ/mol)

### COCN1[C@H](C(C)=O)O[C@H](Oc2ccncc2)C[C@H]1/C=C/N

conformer,shape,energy above the lowest (kJ/mol)
1,C1-O2-C3-N4 178°; O2-C3-N4-C5 68°; N4-C5-C6-C7 -107°; O9-C10-O11-C12 -64°; C10-O11-C12-C13 -165°; C3 on N4 axial; C6 on C5 equatorial; O11 on C10 equatorial; C20 on C19 axial,0.0
2,C1-O2-C3-N4 174°; O2-C3-N4-C5 -69°; N4-C5-C6-C7 -83°; O9-C10-O11-C12 72°; C10-O11-C12-C13 172°,6.5
3,C1-O2-C3-N4 175°; O2-C3-N4-C5 171°; N4-C5-C6-C7 -65°; O9-C10-O11-C12 75°; C10-O11-C12-C13 170°; C3 on N4 equatorial; C6 on C5 equatorial; O11 on C10 equatorial; C20 on C19 axial,7.4
4,C1-O2-C3-N4 -173°; O2-C3-N4-C5 71°; N4-C5-C6-C7 65°; O9-C10-O11-C12 75°; C10-O11-C12-C13 170°; C3 on N4 axial; C6 on C5 equatorial; O11 on C10 equatorial; C20 on C19 axial,10.2

### COCN1[C@H](C(C)=O)O[C@H](Oc2ccncc2)C[C@H]1/C=C\N

conformer,shape,energy above the lowest (kJ/mol)
1,C1-O2-C3-N4 -179°; O2-C3-N4-C5 -71°; N4-C5-C6-C7 -175°; O9-C10-O11-C12 159°; C10-O11-C12-C13 -6°; C3 on N4 axial; C6 on C5 axial; O11 on C10 axial; C20 on C19 equatorial,0.0
2,C1-O2-C3-N4 67°; O2-C3-N4-C5 -143°; N4-C5-C6-C7 -119°; O9-C10-O11-C12 65°; C10-O11-C12-C13 -4°; hydrogen bond N22-H···O2 2.04 Å,3.7
3,C1-O2-C3-N4 -174°; O2-C3-N4-C5 75°; N4-C5-C6-C7 -176°; O9-C10-O11-C12 159°; C10-O11-C12-C13 176°; C3 on N4 axial; C6 on C5 axial; O11 on C10 axial; C20 on C19 equatorial,9.0
4,C1-O2-C3-N4 -160°; O2-C3-N4-C5 73°; N4-C5-C6-C7 -88°; O9-C10-O11-C12 75°; C10-O11-C12-C13 -9°; hydrogen bond N22-H···O2 2.12 Å,13.3
5,C1-O2-C3-N4 -67°; O2-C3-N4-C5 169°; N4-C5-C6-C7 170°; O9-C10-O11-C12 -68°; C10-O11-C12-C13 -157°; C3 on N4 equatorial; C6 on C5 equatorial; O11 on C10 equatorial; C20 on C19 axial; hydrogen bond N22-H···O2 2.03 Å,24.0

### COc1ccc2ccncc2c1C

conformer,shape,energy above the lowest (kJ/mol)
1,C1-O2-C3-C4 -1°,0.0
2,C1-O2-C3-C4 77°,6.2

### CC[C@H](F)C=O

conformer,shape,energy above the lowest (kJ/mol)
1,C1-C2-C3-F4 -63°; C2-C3-C5-O6 -63°,0.0
2,C1-C2-C3-F4 59°; C2-C3-C5-O6 -53°,0.9
3,C1-C2-C3-F4 -172°; C2-C3-C5-O6 -83°,2.4
4,C1-C2-C3-F4 -62°; C2-C3-C5-O6 117°,7.6
5,C1-C2-C3-F4 60°; C2-C3-C5-O6 120°,8.1